## Calculated tautomers (gas phase, 298.15 K, ±0.5 kcal/mol)

tautomer A	tautomer B	ΔH (A to B) (kcal/mol)	ΔG (A to B) (kcal/mol)
O=C1CC(Cl)CCN1C(F)(F)F	OC1=CC(Cl)CCN1C(F)(F)F	17.7	17.5